Calculated conformers (gas phase, atoms numbered as in the SMILES, hydrogens last, from a machine-learned potential, ±0.004 eV)

C=C(C)C(O)(O)CCC(=O)O:

| conformer | shape | ΔE (eV) |
| --- | --- | --- |
| 1 | C1-C2-C4-O5 -12°; C2-C4-O5-H17 -64°; C2-C4-O6-H18 -165°; C2-C4-C7-C8 -154°; C4-C7-C8-C9 -66°; hydrogen bond O6-H···O10 1.84 Å | 0.000 |
| 2 | C1-C2-C4-O5 -2°; C2-C4-O5-H17 162°; C2-C4-O6-H18 63°; C2-C4-C7-C8 -68°; C4-C7-C8-C9 -83°; hydrogen bond O5-H···O10 2.11 Å | 0.015 |
| 3 | C1-C2-C4-O5 2°; C2-C4-O5-H17 -174°; C2-C4-O6-H18 55°; C2-C4-C7-C8 -59°; C4-C7-C8-C9 -176° | 0.089 |
| 4 | C1-C2-C4-O5 117°; C2-C4-O5-H17 -160°; C2-C4-O6-H18 -68°; C2-C4-C7-C8 -161°; C4-C7-C8-C9 -72°; hydrogen bond O5-H···O10 1.80 Å | 0.089 |
| 5 | C1-C2-C4-O5 -140°; C2-C4-O5-H17 177°; C2-C4-O6-H18 -52°; C2-C4-C7-C8 -65°; C4-C7-C8-C9 76° | 0.107 |

C=C(C)C(O)(O)Cc1ccccc1:

| conformer | shape | ΔE (eV) |
| --- | --- | --- |
| 1 | C1-C2-C4-O5 -21°; C2-C4-O5-H19 -61°; C2-C4-O6-H20 -172°; C2-C4-C7-C8 169°; C4-C7-C8-C9 -95° | 0.000 |
| 2 | C1-C2-C4-O5 -19°; C2-C4-O5-H19 -52°; C2-C4-O6-H20 178°; C2-C4-C7-C8 -56°; C4-C7-C8-C9 104° | 0.052 |
| 3 | C1-C2-C4-O5 -32°; C2-C4-O5-H19 -50°; C2-C4-O6-H20 173°; C2-C4-C7-C8 54°; C4-C7-C8-C9 -96° | 0.066 |
| 4 | C1-C2-C4-O5 -111°; C2-C4-O5-H19 -66°; C2-C4-O6-H20 -174°; C2-C4-C7-C8 173°; C4-C7-C8-C9 -94° | 0.086 |
| 5 | C1-C2-C4-O5 1°; C2-C4-O5-H19 -173°; C2-C4-O6-H20 57°; C2-C4-C7-C8 -50°; C4-C7-C8-C9 -56° | 0.096 |

C=C(C)C(O)(O)Cc1cccs1:

| conformer | shape | ΔE (eV) |
| --- | --- | --- |
| 1 | C1-C2-C4-O5 -140°; C2-C4-O5-H18 -170°; C2-C4-O6-H19 -63°; C2-C4-C7-C8 169°; C4-C7-C8-C9 -94° | 0.000 |
| 2 | C1-C2-C4-O5 2°; C2-C4-O5-H18 -170°; C2-C4-O6-H19 -67°; C2-C4-C7-C8 173°; C4-C7-C8-C9 -93° | 0.021 |
| 3 | C1-C2-C4-O5 -139°; C2-C4-O5-H18 176°; C2-C4-O6-H19 -49°; C2-C4-C7-C8 -56°; C4-C7-C8-C9 116° | 0.050 |
| 4 | C1-C2-C4-O5 -123°; C2-C4-O5-H18 57°; C2-C4-O6-H19 -172°; C2-C4-C7-C8 -57°; C4-C7-C8-C9 -66° | 0.092 |
| 5 | C1-C2-C4-O5 -21°; C2-C4-O5-H18 164°; C2-C4-O6-H19 -177°; C2-C4-C7-C8 -179°; C4-C7-C8-C9 90° | 0.098 |

C=C(C)CC(N)(O)O:

| conformer | shape | ΔE (eV) |
| --- | --- | --- |
| 1 | C1-C2-C4-C5 -93°; C2-C4-C5-N6 176°; C4-C5-N6-H16 49°; C4-C5-O7-H18 -45°; C4-C5-O8-H19 -174° | 0.000 |
| 2 | C1-C2-C4-C5 -97°; C2-C4-C5-N6 57°; C4-C5-N6-H16 85°; C4-C5-O7-H18 165°; C4-C5-O8-H19 69° | 0.033 |
| 3 | C1-C2-C4-C5 -105°; C2-C4-C5-N6 55°; C4-C5-N6-H16 -79°; C4-C5-O7-H18 -166°; C4-C5-O8-H19 -69° | 0.079 |
| 4 | C1-C2-C4-C5 25°; C2-C4-C5-N6 171°; C4-C5-N6-H16 49°; C4-C5-O7-H18 -47°; C4-C5-O8-H19 -171° | 0.095 |
| 5 | C1-C2-C4-C5 -111°; C2-C4-C5-N6 -81°; C4-C5-N6-H16 -81°; C4-C5-O7-H18 -174°; C4-C5-O8-H19 24° | 0.132 |